Calculated proton affinities (gas phase, 298.15 K, machine-learned potential, ±0.5 kcal/mol):

**C#CCOC(=O)C(N)CO**

ion formed: atom, proton affinity (kcal/mol)
- C#CCOC(=O)C([NH3+])CO: N, 220.9
- C#CCOC(=[OH+])C(N)CO: O, 210.4

**C#CCOC(=O)C(N)Cc1ccccc1**

- C#CCOC(=O)C([NH3+])Cc1ccccc1: N, 224.5

**C#CCOC(=O)C(N)F**

- C#CCOC(=O)C([NH3+])F: N, 202.1
- C#CCOC(=[OH+])C(N)F: O, 195.3